## Bond lengths and angles (calculated, isolated molecules, atoms numbered as in the SMILES, hydrogens last)

### C[C@@]1(C(=O)Nc2ccnnn2)CCCN1CC(=O)c1ccsc1

bond: length (Å)
- C1-C2: 1.522
- C2-C3: 1.536
- C3=O4: 1.215
- C3-N5: 1.369
- N5-C6: 1.375
- C6:C7: 1.390
- C7:C8: 1.377
- C8:N9: 1.339
- N9:N10: 1.320
- N10:N11: 1.316
- C2-C12: 1.554
- C12-C13: 1.524
- C13-C14: 1.515
- C14-N15: 1.465
- N15-C16: 1.444
- C16-C17: 1.516
- C17=O18: 1.214
- C17-C19: 1.478
- C19:C20: 1.426
- C20:C21: 1.361
- C21:S22: 1.715
- S22:C23: 1.702
- N15-C2: 1.485
- C23:C19: 1.374
- N11:C6: 1.342

angle: value (degrees)
- C1-C2-C3: 109.1
- C1-C2-C12: 110.2
- C1-C2-N15: 115.4
- C3-C2-C12: 106.9
- C3-C2-N15: 110.9
- C12-C2-N15: 103.9
- C2-C3-O4: 121.7
- C2-C3-N5: 113.6
- O4-C3-N5: 124.4
- C3-N5-C6: 127.1
- N5-C6-C7: 125.5
- N5-C6-N11: 113.1
- C7-C6-N11: 121.4
- C6-C7-C8: 114.2

### C[C@@]1(C(=O)O)C[C@@H](OC(F)(F)F)O[C@@H](S)C[C@@H](C=O)[C@@H]1N

bond: length (Å)
- C1-C2: 1.533
- C2-C3: 1.516
- C3=O4: 1.205
- C3-O5: 1.346
- C2-C6: 1.538
- C6-C7: 1.511
- C7-O8: 1.442
- O8-C9: 1.337
- C9-F10: 1.344
- C9-F11: 1.337
- C9-F12: 1.319
- C7-O13: 1.393
- O13-C14: 1.422
- C14-S15: 1.803
- C14-C16: 1.521
- C16-C17: 1.530
- C17-C18: 1.518
- C18=O19: 1.208
- C17-C20: 1.562
- C20-N21: 1.459
- C20-C2: 1.571

angle: value (degrees)
- C1-C2-C3: 109.6
- C1-C2-C6: 106.3
- C1-C2-C20: 110.0
- C3-C2-C6: 109.4
- C3-C2-C20: 108.5
- C6-C2-C20: 113.0
- C2-C3-O4: 125.5
- C2-C3-O5: 112.0
- O4-C3-O5: 122.5
- C2-C6-C7: 117.8
- C6-C7-O8: 104.8
- C6-C7-O13: 109.4
- O8-C7-O13: 109.0
- C7-O8-C9: 116.4

### C[C@@]1(C(=O)O)C[C@@H](OC(F)(F)F)O[C@H](S)C[C@@H](C=O)[C@H]1N

bond: length (Å)
- C1-C2: 1.545
- C2-C3: 1.517
- C3=O4: 1.203
- C3-O5: 1.352
- C2-C6: 1.535
- C6-C7: 1.520
- C7-O8: 1.448
- O8-C9: 1.342
- C9-F10: 1.324
- C9-F11: 1.338
- C9-F12: 1.331
- C7-O13: 1.384
- O13-C14: 1.424
- C14-S15: 1.811
- C14-C16: 1.514
- C16-C17: 1.524
- C17-C18: 1.515
- C18=O19: 1.206
- C17-C20: 1.548
- C20-N21: 1.463
- C20-C2: 1.558

angle: value (degrees)
- C1-C2-C3: 104.8
- C1-C2-C6: 106.0
- C1-C2-C20: 106.8
- C3-C2-C6: 110.6
- C3-C2-C20: 111.0
- C6-C2-C20: 116.7
- C2-C3-O4: 125.2
- C2-C3-O5: 112.9
- O4-C3-O5: 121.8
- C2-C6-C7: 118.3
- C6-C7-O8: 104.2
- C6-C7-O13: 115.8
- O8-C7-O13: 110.6
- C7-O8-C9: 115.6

### C[C@@]1(C(=O)O)C[C@@H](Oc2cnno2)S[C@@H]1B(O)O

bond: length (Å)
- C1-C2: 1.529
- C2-C3: 1.520
- C3=O4: 1.203
- C3-O5: 1.347
- C2-C6: 1.523
- C6-C7: 1.519
- C7-O8: 1.431
- O8-C9: 1.324
- C9:C10: 1.364
- C10:N11: 1.371
- N11:N12: 1.248
- N12:O13: 1.468
- C7-S14: 1.827
- S14-C15: 1.821
- C15-B16: 1.595
- B16-O17: 1.358
- B16-O18: 1.358
- C15-C2: 1.547
- O13:C9: 1.317

angle: value (degrees)
- C1-C2-C3: 109.3
- C1-C2-C6: 111.9
- C1-C2-C15: 111.6
- C3-C2-C6: 108.6
- C3-C2-C15: 110.6
- C6-C2-C15: 104.7
- C2-C3-O4: 125.6
- C2-C3-O5: 111.8
- O4-C3-O5: 122.6
- C2-C6-C7: 109.1
- C6-C7-O8: 107.2
- C6-C7-S14: 106.9
- O8-C7-S14: 112.3
- C7-O8-C9: 114.3

### C[C@@]1(C(=O)O)C[C@H](Oc2cnno2)S[C@@H]1B(O)O

bond: length (Å)
- C1-C2: 1.532
- C2-C3: 1.521
- C3=O4: 1.204
- C3-O5: 1.343
- C2-C6: 1.531
- C6-C7: 1.518
- C7-O8: 1.450
- O8-C9: 1.323
- C9:C10: 1.365
- C10:N11: 1.371
- N11:N12: 1.248
- N12:O13: 1.467
- C7-S14: 1.793
- S14-C15: 1.832
- C15-B16: 1.598
- B16-O17: 1.364
- B16-O18: 1.358
- C15-C2: 1.538
- O13:C9: 1.318

angle: value (degrees)
- C1-C2-C3: 107.4
- C1-C2-C6: 111.4
- C1-C2-C15: 111.5
- C3-C2-C6: 111.0
- C3-C2-C15: 109.4
- C6-C2-C15: 106.1
- C2-C3-O4: 124.4
- C2-C3-O5: 112.7
- O4-C3-O5: 122.9
- C2-C6-C7: 106.9
- C6-C7-O8: 110.6
- C6-C7-S14: 106.1
- O8-C7-S14: 108.1
- C7-O8-C9: 114.7

### C[C@@]1(C(=O)O)CCCC[C@@H]1CN[C@@H]1CC[C@H]2CCCCC[C@H]2CC1

bond: length (Å)
- C1-C2: 1.535
- C2-C3: 1.520
- C3=O4: 1.205
- C3-O5: 1.354
- C2-C6: 1.541
- C6-C7: 1.523
- C7-C8: 1.523
- C8-C9: 1.525
- C9-C10: 1.531
- C10-C11: 1.527
- C11-N12: 1.462
- N12-C13: 1.465
- C13-C14: 1.531
- C14-C15: 1.528
- C15-C16: 1.543
- C16-C17: 1.531
- C17-C18: 1.527
- C18-C19: 1.528
- C19-C20: 1.531
- C20-C21: 1.528
- C21-C22: 1.535
- C22-C23: 1.534
- C23-C24: 1.527
- C10-C2: 1.546
- C24-C13: 1.524
- C22-C16: 1.535

angle: value (degrees)
- C1-C2-C3: 108.1
- C1-C2-C6: 108.4
- C1-C2-C10: 111.1
- C3-C2-C6: 108.0
- C3-C2-C10: 112.6
- C6-C2-C10: 108.6
- C2-C3-O4: 127.5
- C2-C3-O5: 111.5
- O4-C3-O5: 121.0
- C2-C6-C7: 112.5
- C6-C7-C8: 110.4
- C7-C8-C9: 111.3
- C8-C9-C10: 112.1
- C9-C10-C11: 112.0